**Electron affinities of radicals, calculated (gas phase, 298.15 K, ±1.9 kJ/mol)**

radical	anion	electron affinity (kJ/mol)
[CH2]C(=O)C[Si](C)(C)C	[CH2-]C(=O)C[Si](C)(C)C	186
CC(=O)[CH][Si](C)(C)C	CC(=O)[CH-][Si](C)(C)C	213
[O]CC(Cl)CF	[O-]CC(Cl)CF	249
CC(=O)[CH]CC(=O)C#N	CC(=O)[CH-]CC(=O)C#N	252
CC(=O)C[CH]C(=O)C#N	CC(=O)C[CH-]C(=O)C#N	300